**Computed enthalpies of isomers (gas phase, 298.15 K)**

**C5H10N2O3S (±0.9 kJ/mol)**

isomer	ΔH relative to the lowest isomer listed (kJ/mol)
CC(=O)N[C@@H]1C[N@@]1S(C)(=O)=O	0
CC(=O)N[C@@H]1C[N@]1S(C)(=O)=O	9

**C9H17OPS (±0.9 kJ/mol)**

isomer	ΔH relative to the lowest isomer listed (kJ/mol)
CP(C)[C@@H]1CC[C@@H]2OCS[C@@H]2C1	0
CP(C)[C@@H]1CC[C@H]2OCS[C@@H]2C1	5
CP(C)[C@@H]1CC[C@H]2OCS[C@H]2C1	10
CP(C)[C@@H]1CC[C@@H]2OCS[C@H]2C1	26

**C5H8BrFO (±0.8 kJ/mol)**

isomer	ΔH relative to the lowest isomer listed (kJ/mol)
FCC[C@@H](Br)[C@@H]1CO1	0
FCC[C@@H](Br)[C@H]1CO1	4

**C17H20S (±3 kJ/mol)**

isomer	ΔH relative to the lowest isomer listed (kJ/mol)
Cc1cccc2cccc(SCC3CCCC3)c12	0
CC(C)(C)c1c(S)cccc1Cc1ccccc1	44

**C5H8O2 (±1.4 kJ/mol)**

isomer	ΔH relative to the lowest isomer listed (kJ/mol)
CC[C@@H]1COC1=O	0
C=CCC(=O)OC	12
O=C/C=C/CCO	60
C/C=C/OCC=O	101
C=CC(=O)COC	102
CC#CCC(O)O	109
C=CO[C@@H](O)C=C	118
C=C[C@@H](C=O)OC	122
O=C1C[C@@H]1CCO	147
C#CC[C@@H](O)OC	169
OCC#CCCO	170
C#CCCOCO	182

**C3H6ClN (±1 kJ/mol)**

isomer	ΔH relative to the lowest isomer listed (kJ/mol)
C/N=C(/C)Cl	0
C=NCCCl	48
N[C@@H]1C[C@H]1Cl	73